Conformers, calculated (isolated molecules, atoms numbered as in the SMILES, hydrogens last, from a machine-learned potential, ±0.4 kJ/mol):

**C#C[C@]1(NC(=O)[C@]2(F)O[C@]2(O)C(=O)Br)C[C@@H](/C=N\O)[C@H](O)[C@@H]1NN**

conformer: shape | energy above the lowest (kJ/mol)
1: C2-C3-N4-C5 -71°; C3-N4-C5-O6 -8°; N4-C5-C7-F8 -1°; O9-C10-O11-H27 55°; O9-C10-C12-O13 -148°; hydrogen bond O21-H···O19 2.11 Å | 0.00
2: C2-C3-N4-C5 68°; C3-N4-C5-O6 -2°; N4-C5-C7-F8 117°; O9-C10-O11-H27 60°; O9-C10-C12-O13 -31° | 1.44
3: C2-C3-N4-C5 -67°; C3-N4-C5-O6 -8°; N4-C5-C7-F8 1°; O9-C10-O11-H27 60°; O9-C10-C12-O13 33° | 7.77
4: C2-C3-N4-C5 -69°; C3-N4-C5-O6 -6°; N4-C5-C7-F8 -2°; O9-C10-O11-H27 60°; O9-C10-C12-O13 35° | 7.82
5: C2-C3-N4-C5 52°; C3-N4-C5-O6 8°; N4-C5-C7-F8 -124°; O9-C10-O11-H27 59°; O9-C10-C12-O13 -112°; hydrogen bond N4-H···O13 2.00 Å; hydrogen bond N24-H···O6 2.14 Å | 25.15

**C#C[C@]1(NC(=O)[C@]2(F)O[C@@]2(O)C(=O)Br)C[C@H](/C=N\O)[C@H](O)[C@H]1NN**

1: C2-C3-N4-C5 -62°; C3-N4-C5-O6 -6°; N4-C5-C7-F8 7°; O9-C10-O11-H27 -57°; O9-C10-C12-O13 -3°; hydrogen bond O11-H···O6 1.82 Å | 0.00
2: C2-C3-N4-C5 51°; C3-N4-C5-O6 7°; N4-C5-C7-F8 9°; O9-C10-O11-H27 -57°; O9-C10-C12-O13 -6°; hydrogen bond O11-H···O6 1.84 Å; hydrogen bond N23-H···O6 2.23 Å | 10.17
3: C2-C3-N4-C5 58°; C3-N4-C5-O6 9°; N4-C5-C7-F8 9°; O9-C10-O11-H27 -57°; O9-C10-C12-O13 -3°; hydrogen bond O11-H···O6 1.85 Å; hydrogen bond N23-H···O6 2.29 Å | 10.65
4: C2-C3-N4-C5 67°; C3-N4-C5-O6 10°; N4-C5-C7-F8 8°; O9-C10-O11-H27 -57°; O9-C10-C12-O13 -4°; hydrogen bond O11-H···O6 1.85 Å | 15.77
5: C2-C3-N4-C5 -65°; C3-N4-C5-O6 -3°; N4-C5-C7-F8 7°; O9-C10-O11-H27 -57°; O9-C10-C12-O13 115°; hydrogen bond O11-H···O6 1.83 Å | 15.92

**C#C[C@]1(NC(=O)[C@]2(F)O[C@@]2(O)C(=O)Br)C[C@H](/C=N\O)[C@@H](O)[C@H]1NN**

1: C2-C3-N4-C5 -63°; C3-N4-C5-O6 -1°; N4-C5-C7-F8 7°; O9-C10-O11-H27 -56°; O9-C10-C12-O13 115°; hydrogen bond O11-H···O6 1.82 Å | 0.00
2: C2-C3-N4-C5 55°; C3-N4-C5-O6 -19°; N4-C5-C7-F8 147°; O9-C10-O11-H27 -92°; O9-C10-C12-O13 -15°; hydrogen bond N4-H···O9 2.15 Å; hydrogen bond O21-H···O19 1.97 Å; hydrogen bond N23-H···O6 2.17 Å; hydrogen bond N24-H···O21 2.14 Å | 13.00
3: C2-C3-N4-C5 47°; C3-N4-C5-O6 -1°; N4-C5-C7-F8 5°; O9-C10-O11-H27 -56°; O9-C10-C12-O13 113°; hydrogen bond O11-H···O6 1.85 Å; hydrogen bond N23-H···O6 2.22 Å | 13.53
4: C2-C3-N4-C5 -65°; C3-N4-C5-O6 -2°; N4-C5-C7-F8 8°; O9-C10-O11-H27 -57°; O9-C10-C12-O13 -4°; hydrogen bond O11-H···O6 1.83 Å | 14.83
5: C2-C3-N4-C5 47°; C3-N4-C5-O6 0°; N4-C5-C7-F8 5°; O9-C10-O11-H27 -56°; O9-C10-C12-O13 114°; hydrogen bond O11-H···O6 1.85 Å; hydrogen bond N23-H···O6 2.21 Å | 15.20